Geometry of O=C(CCc1ccccc1)SCC1CC1, C13H16OS (calculated, isolated molecules, Å, at the energy minimum):

31
O=C(CCc1ccccc1)SCC1CC1
C 1.17 2.58 -0.55
C -2.34 -0.35 0.49
H 3.24 2.20 -0.12
H -3.46 -1.75 1.79
O -0.53 2.26 1.11
H 2.18 2.13 1.29
C 2.65 -0.28 -1.05
H -1.78 -2.44 0.03
S -1.21 1.42 -1.30
H 1.25 3.65 -0.40
C 1.37 -1.78 0.89
H 3.15 0.31 -1.81
C -2.48 -1.66 -0.21
C -2.61 0.92 -0.27
H -2.83 1.75 0.40
H -2.80 -1.64 -1.24
C 2.49 -1.64 -1.23
H 1.72 -3.47 -0.39
H 1.26 2.36 -1.62
H -4.47 -0.96 0.50
H 2.87 -2.12 -2.12
C -3.48 -1.25 0.84
H 0.87 -2.37 1.66
H -1.54 -0.27 1.21
C 2.27 1.85 0.24
C 2.16 0.36 0.09
C 1.85 -2.40 -0.25
H -3.45 0.79 -0.95
H 1.14 0.07 1.95
C 1.52 -0.41 1.06
C -0.19 2.14 -0.05

Rotational constants (GHz): 0.676, 0.468, 0.337